# Conformers (calculated, isolated molecules, atoms numbered as in the SMILES, hydrogens last, machine-learned potential, ±0.4 kJ/mol)

## C#C[C@@H]1CCC[C@H](O)N1

conformer: shape, relative energy (kJ/mol)
- 1: C6-C7-O8-H19 -67°; C2 on C3 equatorial; O8 on C7 equatorial, 0.0
- 2: C6-C7-O8-H19 70°; C2 on C3 equatorial; O8 on C7 equatorial, 12.5
- 3: C6-C7-O8-H19 41°; C2 on C3 equatorial; O8 on C7 equatorial, 17.5
- 4: C6-C7-O8-H19 -155°, 20.5
- 5: C6-C7-O8-H19 76°, 27.4

## OCc1cccc(O[C@@H]2CC[C@@H]3CCCC[C@H]3C2)c1

- 1: H20-O1-C2-C3 58°; O1-C2-C3-C4 -136°; C6-C7-O8-C9 175°; C7-O8-C9-C10 -75°; O8 on C9 axial; C13 on C12 equatorial; C16 on C17 equatorial; C11 on C12 equatorial; C18 on C17 equatorial, 0.0
- 2: H20-O1-C2-C3 54°; O1-C2-C3-C4 44°; C6-C7-O8-C9 6°; C7-O8-C9-C10 -165°; O8 on C9 axial; C13 on C12 equatorial; C16 on C17 equatorial; C11 on C12 equatorial; C18 on C17 equatorial, 1.2
- 3: H20-O1-C2-C3 -54°; O1-C2-C3-C4 -49°; C6-C7-O8-C9 8°; C7-O8-C9-C10 -166°; O8 on C9 axial; C13 on C12 equatorial; C16 on C17 equatorial; C11 on C12 equatorial; C18 on C17 equatorial, 1.3
- 4: H20-O1-C2-C3 55°; O1-C2-C3-C4 41°; C6-C7-O8-C9 -9°; C7-O8-C9-C10 -73°; O8 on C9 axial; C13 on C12 equatorial; C16 on C17 equatorial; C11 on C12 equatorial; C18 on C17 equatorial, 1.6
- 5: H20-O1-C2-C3 171°; O1-C2-C3-C4 155°; C6-C7-O8-C9 -176°; C7-O8-C9-C10 -164°; O8 on C9 axial; C13 on C12 equatorial; C16 on C17 equatorial; C11 on C12 equatorial; C18 on C17 equatorial, 4.0